Calculated enthalpies of isomers of C6H10O2 (gas phase, 298.15 K, from a machine-learned potential, ±1.5 kJ/mol)

{"isomer": "OOC/C=C\\C1CC1", "relative_enthalpy_kj_per_mol": 370}
{"isomer": "COC=C=CCOC", "relative_enthalpy_kj_per_mol": 241}
{"isomer": "C1CO[C@H]2OC[C@H]2C1", "relative_enthalpy_kj_per_mol": 82}
{"isomer": "CC(=O)C/C=C\\CO", "relative_enthalpy_kj_per_mol": 36}
{"isomer": "CC(=O)C/C(C)=C\\O", "relative_enthalpy_kj_per_mol": 0}